**Conformers (calculated, isolated molecules, atoms numbered as in the SMILES, hydrogens last, ±0.1 kcal/mol)**

C=C[C@H](C)[C@@H](N)[C@H]1CCCNCN1C:

conformer: shape | relative energy (kcal/mol)
- 1: C1-C2-C3-C4 -109°; C2-C3-C5-N6 175°; C3-C5-N6-H23 56°; C3-C5-C7-C8 160° | 0.00
- 2: C1-C2-C3-C4 -5°; C2-C3-C5-N6 -58°; C3-C5-N6-H23 -161°; C3-C5-C7-C8 154° | 2.95
- 3: C1-C2-C3-C4 140°; C2-C3-C5-N6 68°; C3-C5-N6-H23 -177°; C3-C5-C7-C8 51° | 3.16
- 4: C1-C2-C3-C4 2°; C2-C3-C5-N6 -83°; C3-C5-N6-H23 162°; C3-C5-C7-C8 58°; hydrogen bond N6-H···N13 2.25 Å | 3.30
- 5: C1-C2-C3-C4 -128°; C2-C3-C5-N6 -54°; C3-C5-N6-H23 36°; C3-C5-C7-C8 172° | 3.45

C=C[C@H](C)[C@@H](N)[C@@H]1CCCNCN1C:

- 1: C1-C2-C3-C4 6°; C2-C3-C5-N6 71°; C3-C5-N6-H23 -47°; C3-C5-C7-C8 -174° | 0.00
- 2: C1-C2-C3-C4 10°; C2-C3-C5-N6 67°; C3-C5-N6-H23 69°; C3-C5-C7-C8 50° | 0.80
- 3: C1-C2-C3-C4 -102°; C2-C3-C5-N6 172°; C3-C5-N6-H23 -175°; C3-C5-C7-C8 73° | 2.34
- 4: C1-C2-C3-C4 -114°; C2-C3-C5-N6 176°; C3-C5-N6-H23 -66°; C3-C5-C7-C8 90° | 2.40
- 5: C1-C2-C3-C4 -129°; C2-C3-C5-N6 58°; C3-C5-N6-H23 -67°; C3-C5-C7-C8 -87° | 2.89

C=C[C@H](C)C1(C(C)(C)C)CCNCC1:

- 1: C1-C2-C3-C4 -121°; C2-C3-C5-C6 50°; C3-C5-C6-C7 164°; C3 on C5 axial; C6 on C5 equatorial | 0.00
- 2: C1-C2-C3-C4 5°; C2-C3-C5-C6 54°; C3-C5-C6-C7 -77°; C3 on C5 axial; C6 on C5 equatorial | 0.32
- 3: C1-C2-C3-C4 4°; C2-C3-C5-C6 -135°; C3-C5-C6-C7 71°; C3 on C5 axial; C6 on C5 equatorial | 1.42
- 4: C1-C2-C3-C4 7°; C2-C3-C5-C6 -93°; C3-C5-C6-C7 -71°; C3 on C5 axial; C6 on C5 equatorial | 2.05
- 5: C1-C2-C3-C4 -107°; C2-C3-C5-C6 -172°; C3-C5-C6-C7 153°; C3 on C5 equatorial; C6 on C5 axial | 3.25

C=C[C@H](C)[C@]1(O)C[C@H](C=O)O[C@@](N)(NN)C1:

- 1: C1-C2-C3-C4 -116°; C2-C3-C5-O6 59°; C3-C5-O6-H24 159°; C7-C8-C9-O10 77°; O11-C12-N13-H29 -77°; C3 on C5 equatorial; O6 on C5 axial; C9 on C8 equatorial; N13 on C12 equatorial; N14 on C12 axial | 0.00
- 2: C1-C2-C3-C4 -120°; C2-C3-C5-O6 -179°; C3-C5-O6-H24 155°; C7-C8-C9-O10 -120°; O11-C12-N13-H29 -78°; C3 on C5 equatorial; O6 on C5 axial; C9 on C8 equatorial; N13 on C12 equatorial; N14 on C12 axial | 1.11
- 3: C1-C2-C3-C4 -118°; C2-C3-C5-O6 -177°; C3-C5-O6-H24 56°; C7-C8-C9-O10 27°; O11-C12-N13-H29 -175°; C3 on C5 equatorial; O6 on C5 axial; C9 on C8 equatorial; N13 on C12 equatorial; N14 on C12 axial; hydrogen bond N14-H···O6 2.12 Å | 1.84
- 4: C1-C2-C3-C4 -114°; C2-C3-C5-O6 62°; C3-C5-O6-H24 61°; C7-C8-C9-O10 36°; O11-C12-N13-H29 158°; C3 on C5 equatorial; O6 on C5 axial; C9 on C8 equatorial; N13 on C12 equatorial; N14 on C12 axial; hydrogen bond N14-H···O6 2.13 Å | 2.54
- 5: C1-C2-C3-C4 23°; C2-C3-C5-O6 62°; C3-C5-O6-H24 -48°; C7-C8-C9-O10 -120°; O11-C12-N13-H29 -52°; C3 on C5 equatorial; O6 on C5 axial; C9 on C8 equatorial; N13 on C12 equatorial; N14 on C12 axial; hydrogen bond N14-H···O6 2.12 Å; hydrogen bond N15-H···O11 2.28 Å | 3.00